## Calculated bond strengths (gas phase, 298.15 K, from a machine-learned potential, ±2 kJ/mol)

### CS(=O)(=O)C=CCC1CC1

bond	radicals formed	bond dissociation enthalpy (kJ/mol)
C-S	[CH3] (methyl radical) + O=[S](=O)C=CCC1CC1	300.4
C-S	C[S](=O)=O + [CH]=CCC1CC1	345.3
C-C	[CH]=CS(C)(=O)=O + [CH2]C1CC1	418.3
C-C	[CH2]C=CS(C)(=O)=O + [CH]1CC1	356.1
C-H	[CH2]S(=O)(=O)C=CCC1CC1 + [H] (hydrogen atom)	435.8
C-H	CS(=O)(=O)[C]=CCC1CC1 + [H] (hydrogen atom)	468.3
C-H	CS(=O)(=O)C=[C]CC1CC1 + [H] (hydrogen atom)	448.9
C-H	CS(=O)(=O)C=C[CH]C1CC1 + [H] (hydrogen atom)	348.4
C-H	CS(=O)(=O)C=CC[C]1CC1 + [H] (hydrogen atom)	446.0
C-H	CS(=O)(=O)C=CCC1[CH]C1 + [H] (hydrogen atom)	456.6

### CS(=O)(=O)C=CCC=O

bond	radicals formed	bond dissociation enthalpy (kJ/mol)
C-S	[CH3] (methyl radical) + O=CCC=C[S](=O)=O	302.7
C-S	C[S](=O)=O + [CH]=CCC=O	338.9
C-C	[CH]=CS(C)(=O)=O + [CH2]C=O	392.7
C-C	[CH2]C=CS(C)(=O)=O + [CH]=O (formyl radical)	284.8
C-H	[CH2]S(=O)(=O)C=CCC=O + [H] (hydrogen atom)	436.0
C-H	CS(=O)(=O)[C]=CCC=O + [H] (hydrogen atom)	462.5
C-H	CS(=O)(=O)C=[C]CC=O + [H] (hydrogen atom)	442.4
C-H	CS(=O)(=O)C=C[CH]C=O + [H] (hydrogen atom)	343.9
C-H	CS(=O)(=O)C=CC[C]=O + [H] (hydrogen atom)	374.9

### CS(=O)(=O)C=CCCN

bond	radicals formed	bond dissociation enthalpy (kJ/mol)
C-S	[CH3] (methyl radical) + NCCC=C[S](=O)=O	300.3
C-S	C[S](=O)=O + [CH]=CCCN	342.3
C-C	[CH]=CS(C)(=O)=O + [CH2]CN	430.3
C-C	[CH2]C=CS(C)(=O)=O + [CH2]N	287.5
C-N	[CH2]CC=CS(C)(=O)=O + [NH2] (amino radical)	362.1
C-H	[CH2]S(=O)(=O)C=CCCN + [H] (hydrogen atom)	435.8
C-H	CS(=O)(=O)[C]=CCCN + [H] (hydrogen atom)	466.8
C-H	CS(=O)(=O)C=[C]CCN + [H] (hydrogen atom)	443.9
C-H	CS(=O)(=O)C=C[CH]CN + [H] (hydrogen atom)	358.9
C-H	CS(=O)(=O)C=CC[CH]N + [H] (hydrogen atom)	385.1
N-H	CS(=O)(=O)C=CCC[NH] + [H] (hydrogen atom)	418.4

### CS(=O)(=O)C=CCF

bond	radicals formed	bond dissociation enthalpy (kJ/mol)
C-S	[CH3] (methyl radical) + O=[S](=O)C=CCF	302.8
C-S	C[S](=O)=O + [CH]=CCF	341.9
C-C	[CH]=CS(C)(=O)=O + [CH2]F	430.3
C-F	[CH2]C=CS(C)(=O)=O + [F] (fluorine atom)	406.8
C-H	[CH2]S(=O)(=O)C=CCF + [H] (hydrogen atom)	436.5
C-H	CS(=O)(=O)[C]=CCF + [H] (hydrogen atom)	472.8
C-H	CS(=O)(=O)C=[C]CF + [H] (hydrogen atom)	461.2
C-H	CS(=O)(=O)C=C[CH]F + [H] (hydrogen atom)	352.7